Calculated reaction enthalpies from bond strengths (gas phase, 298.15 K, bond dissociation enthalpies in kJ/mol, from a machine-learned potential, ±3 kJ/mol)

C=C(C)CC(C)OC(=O)Cc1ccc(C#N)cc1 + C (methane) → CC(=O)Cc1ccc(C#N)cc1 + C=C(C)CC(C)O: ΔH 61.3 kJ/mol
  broken: C-O in C=C(C)CC(C)OC(=O)Cc1ccc(C#N)cc1 428.7, C-H in C (methane) 438.0
  formed: C-C in CC(=O)Cc1ccc(C#N)cc1 355.9, O-H in C=C(C)CC(C)O 449.5